# Conformers of CN[C@H]1c2noc(C(N)=O)c2[C@@H]2CCCCC[C@@H]21, computed (isolated molecules, atoms numbered as in the SMILES, hydrogens last, machine-learned potential, ±0.1 kcal/mol)

conformer: shape | ΔE (kcal/mol)
1: C1-N2-C3-C4 68°; O6-C7-C8-N9 2°; C7-C8-N9-H24 -179° | 0.00
2: C1-N2-C3-C4 74°; O6-C7-C8-N9 1°; C7-C8-N9-H24 179° | 1.02
3: C1-N2-C3-C4 67°; O6-C7-C8-N9 -4°; C7-C8-N9-H24 179° | 1.59
4: C1-N2-C3-C4 172°; O6-C7-C8-N9 0°; C7-C8-N9-H24 179° | 1.82
5: C1-N2-C3-C4 167°; O6-C7-C8-N9 -3°; C7-C8-N9-H24 2° | 1.90